A relaxed molecule: calculated positions (Å); atoms in the order of the SMILES, hydrogens last

# CSc1ccc(-c2ccc([N+](=O)[O-])cc2)cc1

Bonds of each atom but hydrogen, with their lengths:
C1: S2 1.794, H18 1.087, H19 1.087, H20 1.088
S2: C1 1.794, C3 1.754
C3: S2 1.754, C4 1.394, C17 1.400
C4: C3 1.394, C5 1.390, H21 1.080
C5: C4 1.390, C6 1.394, H22 1.082
C6: C5 1.394, C7 1.475, C16 1.400
C7: C6 1.475, C8 1.399, C15 1.399
C8: C7 1.399, C9 1.385, H23 1.082
C9: C8 1.385, C10 1.385, H24 1.080
C10: C9 1.385, N11 1.466, C14 1.386
N11: C10 1.466, O12 1.223, O13 1.222
O12: N11 1.223
O13: N11 1.222
C14: C10 1.386, C15 1.386, H25 1.078
C15: C7 1.399, C14 1.386, H26 1.080
C16: C6 1.400, C17 1.384, H27 1.082
C17: C3 1.400, C16 1.384, H28 1.083

Angles: C1–S2–C3 103°, S2–C3–C4 125°, S2–C3–C17 117°, C4–C3–C17 119°, C3–C4–C5 120°, C4–C5–C6 121°, C5–C6–C7 121°, C5–C6–C16 118°, C7–C6–C16 121°, C6–C7–C8 121°, C6–C7–C15 121°, C8–C7–C15 119°, C7–C8–C9 121°, C8–C9–C10 119°, C9–C10–N11 119°, C9–C10–C14 122°, N11–C10–C14 119°, C10–N11–O12 118°, C10–N11–O13 118°, O12–N11–O13 125°, C10–C14–C15 119°, C7–C15–C14 121°, C6–C16–C17 121°, C3–C17–C16 121°

Positions:
C1 0.646 5.441 0.712
S2 -0.600 4.534 1.631
C3 -0.381 2.889 1.062
C4 0.565 2.498 0.116
C5 0.653 1.168 -0.277
C6 -0.194 0.196 0.254
C7 -0.108 -1.211 -0.179
C8 -1.266 -1.981 -0.333
C9 -1.198 -3.303 -0.742
C10 0.047 -3.854 -0.997
N11 0.128 -5.252 -1.432
O12 1.238 -5.710 -1.665
O13 -0.918 -5.875 -1.537
C14 1.218 -3.125 -0.858
C15 1.131 -1.804 -0.447
C16 -1.137 0.598 1.207
C17 -1.230 1.919 1.608
H18 1.647 5.092 0.952
H19 0.469 5.380 -0.359
H20 0.546 6.477 1.029
H21 1.231 3.221 -0.331
H22 1.379 0.890 -1.030
H23 -2.233 -1.531 -0.153
H24 -2.086 -3.903 -0.872
H25 2.166 -3.597 -1.058
H26 2.037 -1.232 -0.309
H27 -1.792 -0.137 1.656
H28 -1.960 2.207 2.354